## Electron affinities of radicals (calculated, isolated molecules, 298.15 K, machine-learned potential, ±0.5 kcal/mol)

| radical | anion | electron affinity (kcal/mol) |
| --- | --- | --- |
| CC(C)(C)CCOS([O])(=O)=O | CC(C)(C)CCOS(=O)(=O)[O-] | 110.8 |